Computed isomers of C11H17ClF3N5O2S2 (isolated molecules, 298.15 K, ±0.3 kcal/mol):

isomer,ΔH relative to the lowest isomer listed (kcal/mol)
C[C@H](c1nnsn1)[C@]1(C)[C@@H](Cl)CSC[C@H]1O[C@@H](NN)OC(F)(F)F,0.0
C[C@H](c1nnsn1)[C@]1(C)[C@H](Cl)CSC[C@@H]1O[C@@H](NN)OC(F)(F)F,0.1
C[C@H](c1nnsn1)[C@]1(C)[C@@H](Cl)CSC[C@@H]1O[C@H](NN)OC(F)(F)F,1.1
C[C@H](c1nnsn1)[C@]1(C)[C@H](Cl)CSC[C@@H]1O[C@H](NN)OC(F)(F)F,1.6